## Computed bonds broken and formed (isolated molecules, 298.15 K, bond dissociation enthalpies in kJ/mol, from a machine-learned potential, ±2 kJ/mol)

C=CCN(C)C(=O)CC1CC1 + CCl (chloromethane) -> C (methane) + C=CCN(CCl)C(=O)CC1CC1: ΔH -28 kJ/mol
  broken: H-C in C=CCN(C)C(=O)CC1CC1 389, C-Cl in CCl (chloromethane) 350
  formed: H-C in C (methane) 438, C-Cl in C=CCN(CCl)C(=O)CC1CC1 329

C=CCN(C)C(=O)CCC + ClCl (chlorine) -> CCl (chloromethane) + C=CCN(C)C(=O)CCCl: ΔH -89 kJ/mol
  broken: C-C in C=CCN(C)C(=O)CCC 376, Cl-Cl in ClCl (chlorine) 242
  formed: C-Cl in CCl (chloromethane) 350, C-Cl in C=CCN(C)C(=O)CCCl 357